Bond strengths of CC(=O)Oc1ccc2ccc(N(C)C)nc2c1, calculated (isolated molecules, 298.15 K, machine-learned potential, ±3 kJ/mol)

{"bond": "C-H", "radicals_formed": "CC(=O)Oc1[c]c2nc(N(C)C)ccc2cc1 + [H] (hydrogen atom)", "bond_dissociation_enthalpy_kj_per_mol": 488}
{"bond": "C-H", "radicals_formed": "CC(=O)Oc1[c]cc2ccc(N(C)C)nc2c1 + [H] (hydrogen atom)", "bond_dissociation_enthalpy_kj_per_mol": 479}
{"bond": "C-H", "radicals_formed": "CC(=O)Oc1c[c]c2ccc(N(C)C)nc2c1 + [H] (hydrogen atom)", "bond_dissociation_enthalpy_kj_per_mol": 472}
{"bond": "C-H", "radicals_formed": "CC(=O)Oc1ccc2[c]cc(N(C)C)nc2c1 + [H] (hydrogen atom)", "bond_dissociation_enthalpy_kj_per_mol": 470}
{"bond": "C-H", "radicals_formed": "CC(=O)Oc1ccc2c[c]c(N(C)C)nc2c1 + [H] (hydrogen atom)", "bond_dissociation_enthalpy_kj_per_mol": 463}
{"bond": "C-O", "radicals_formed": "CC([O])=O + CN(C)c1ccc2cc[c]cc2n1", "bond_dissociation_enthalpy_kj_per_mol": 418}
{"bond": "C-H", "radicals_formed": "[CH2]C(=O)Oc1ccc2ccc(N(C)C)nc2c1 + [H] (hydrogen atom)", "bond_dissociation_enthalpy_kj_per_mol": 412}
{"bond": "C-N", "radicals_formed": "CC(=O)Oc1ccc2cc[c]nc2c1 + C[N]C", "bond_dissociation_enthalpy_kj_per_mol": 402}
{"bond": "C-C", "radicals_formed": "[CH3] (methyl radical) + CN(C)c1ccc2ccc(O[C]=O)cc2n1", "bond_dissociation_enthalpy_kj_per_mol": 387}
{"bond": "C-H", "radicals_formed": "[CH2]N(C)c1ccc2ccc(OC(C)=O)cc2n1 + [H] (hydrogen atom)", "bond_dissociation_enthalpy_kj_per_mol": 378}
{"bond": "C-O", "radicals_formed": "C[C]=O (acetyl radical) + CN(C)c1ccc2ccc([O])cc2n1", "bond_dissociation_enthalpy_kj_per_mol": 315}
{"bond": "C-N", "radicals_formed": "C[N]c1ccc2ccc(OC(C)=O)cc2n1 + [CH3] (methyl radical)", "bond_dissociation_enthalpy_kj_per_mol": 313}